Bonds broken and formed (computed, gas phase, 298.15 K, bond dissociation enthalpies in kJ/mol, machine-learned potential, ±2 kJ/mol)

CC(=O)c1cocc1C + hydrogen fluoride (F) → CC(=O)c1cocc1F + methane (C)
Broken: C-C in CC(=O)c1cocc1C 467.6, F-H in hydrogen fluoride (F) 570.3
Formed: C-F in CC(=O)c1cocc1F 529.1, C-H in methane (C) 438.0
ΔH = 1037.9 - 967.1 = 70.8 kJ/mol

CC(=O)c1cocc1C(C)C + chloromethane (CCl) → methane (C) + CC(=O)c1c(C(C)C)coc1Cl
Broken: H-C in CC(=O)c1cocc1C(C)C 496.7, C-Cl in chloromethane (CCl) 349.7
Formed: H-C in methane (C) 438.0, C-Cl in CC(=O)c1c(C(C)C)coc1Cl 415.4
ΔH = 846.4 - 853.4 = -7.0 kJ/mol